# Electron affinities of radicals (calculated, gas phase, 298.15 K, ±0.5 kcal/mol)

| radical | anion | electron affinity (kcal/mol) |
| --- | --- | --- |
| COC(=O)[CH]N(C)C=O | COC(=O)[CH-]N(C)C=O | 43.3 |
| [C]#Cc1ncccc1CC#N | [C-]#Cc1ncccc1CC#N | 88.6 |
| C#Cc1ncccc1[CH]C#N | C#Cc1ncccc1[CH-]C#N | 55.4 |